Conformers, calculated (isolated molecules, atoms numbered as in the SMILES, hydrogens last, machine-learned potential, ±0.1 kcal/mol)

**C[C@H]1CCc2cc([C@H](O)c3ccnnn3)ncc21**

conformer: shape | energy above the lowest (kcal/mol)
1: C6-C7-C8-O9 -175°; C7-C8-O9-H29 -3°; C7-C8-C10-C11 105°; hydrogen bond O9-H···N16 1.90 Å | 0.00
2: C6-C7-C8-O9 -173°; C7-C8-O9-H29 -4°; C7-C8-C10-C11 105°; hydrogen bond O9-H···N16 1.90 Å | 0.02

**CS[C@H](C)[C@H]1[C@H]2CCNCC[C@H]2[C@H](Cl)[C@@H]1S(C)(=O)=O**

1: C1-S2-C3-C4 -72°; S2-C3-C5-C6 -74°; C13-C15-S16-C17 77° | 0.00
2: C1-S2-C3-C4 -77°; S2-C3-C5-C6 -170°; C13-C15-S16-C17 85° | 1.28
3: C1-S2-C3-C4 -162°; S2-C3-C5-C6 59°; C13-C15-S16-C17 -81° | 1.59
4: C1-S2-C3-C4 -74°; S2-C3-C5-C6 56°; C13-C15-S16-C17 37° | 2.09
5: C1-S2-C3-C4 -159°; S2-C3-C5-C6 58°; C13-C15-S16-C17 36° | 2.27

**CS[C@H](C)[C@H]1[C@@H]2CCNCC[C@@H]2[C@H](Cl)[C@H]1S(C)(=O)=O**

1: C1-S2-C3-C4 65°; S2-C3-C5-C6 174°; C13-C15-S16-C17 -151° | 0.00
2: C1-S2-C3-C4 -64°; S2-C3-C5-C6 96°; C13-C15-S16-C17 -63° | 2.95
3: C1-S2-C3-C4 -164°; S2-C3-C5-C6 92°; C13-C15-S16-C17 -166° | 3.59
4: C1-S2-C3-C4 -75°; S2-C3-C5-C6 69°; C13-C15-S16-C17 -78° | 3.61
5: C1-S2-C3-C4 -163°; S2-C3-C5-C6 93°; C13-C15-S16-C17 -64° | 3.96

**CS[C@H](C)[C@@H]1[C@H]2CCNCC[C@H]2[C@H](Cl)[C@H]1S(C)(=O)=O**

1: C1-S2-C3-C4 48°; S2-C3-C5-C6 67°; C13-C15-S16-C17 -76° | 0.00
2: C1-S2-C3-C4 -81°; S2-C3-C5-C6 56°; C13-C15-S16-C17 -75° | 0.16
3: C1-S2-C3-C4 -167°; S2-C3-C5-C6 -180°; C13-C15-S16-C17 -70° | 0.18
4: C1-S2-C3-C4 -70°; S2-C3-C5-C6 -64°; C13-C15-S16-C17 -66° | 1.34
5: C1-S2-C3-C4 66°; S2-C3-C5-C6 -56°; C13-C15-S16-C17 -66° | 2.30